Bond strengths of NCSCO (computed, isolated molecules, 298.15 K, from a machine-learned potential, ±1.7 kJ/mol)

| bond | radicals formed | bond dissociation enthalpy (kJ/mol) |
| --- | --- | --- |
| C-N | [NH2] (amino radical) + [CH2]SCO | 343 |
| C-S | [CH2]N + OC[S] | 292 |
| C-S | NC[S] + [CH2]O | 307 |
| C-O | [CH2]SCN + [OH] (hydroxyl radical) | 372 |
| N-H | [NH]CSCO + [H] (hydrogen atom) | 418 |
| C-H | N[CH]SCO + [H] (hydrogen atom) | 377 |
| C-H | NCS[CH]O + [H] (hydrogen atom) | 378 |
| O-H | NCSC[O] + [H] (hydrogen atom) | 436 |